**Enthalpies of isomers of C3H6N2O2Si, computed (isolated molecules, 298.15 K, machine-learned potential, ±0.18 kcal/mol)**

isomer: ΔH relative to the lowest isomer listed (kcal/mol)
O=[N+]([O-])/N=C/C=C/[SiH3]: 0.0
O=[N+]([O-])/N=C\C=C\[SiH3]: 1.2
O=[N+]([O-])/N=C/C=C\[SiH3]: 1.5
O=[N+]([O-])/N=C\C=C/[SiH3]: 3.0